**Conformers of CC(C)C/N=C\CCN (computed, isolated molecules, atoms numbered as in the SMILES, hydrogens last, ±0.004 eV)**

conformer: shape | relative energy (eV)
- 1: C1-C2-C4-N5 63°; C2-C4-N5-C6 -150°; N5-C6-C7-C8 106°; C6-C7-C8-N9 -67°; C7-C8-N9-H24 -177° | 0.000
- 2: C1-C2-C4-N5 -179°; C2-C4-N5-C6 89°; N5-C6-C7-C8 108°; C6-C7-C8-N9 -67°; C7-C8-N9-H24 -179° | 0.033
- 3: C1-C2-C4-N5 -64°; C2-C4-N5-C6 137°; N5-C6-C7-C8 -90°; C6-C7-C8-N9 -177°; C7-C8-N9-H24 59° | 0.050
- 4: C1-C2-C4-N5 173°; C2-C4-N5-C6 -175°; N5-C6-C7-C8 102°; C6-C7-C8-N9 178°; C7-C8-N9-H24 -65° | 0.067
- 5: C1-C2-C4-N5 -62°; C2-C4-N5-C6 -179°; N5-C6-C7-C8 104°; C6-C7-C8-N9 178°; C7-C8-N9-H24 60° | 0.067